**Conformers, computed (isolated molecules, atoms numbered as in the SMILES, hydrogens last, ±0.004 eV)**

C=C[C@@H]1OCC[C@@]2(C(N)=O)[C@@H]1OC[C@H](C)[C@@H]2C(C)=O:

conformer  shape                                                                                                                                                                                                                                                        relative energy (eV)
1          C1-C2-C3-O4 -2°; C6-C7-C8-N9 147°; C7-C8-N9-H28 170°; C14-C16-C17-C18 112°; C2 on C3 equatorial; C8 on C7 axial; C16 on C7 equatorial; O12 on C11 axial; C6 on C7 axial; C8 on C7 equatorial; C3 on C11 equatorial; C15 on C14 equatorial; C17 on C16 axial  0.000
2          C1-C2-C3-O4 138°; C6-C7-C8-N9 145°; C7-C8-N9-H28 18°; C14-C16-C17-C18 117°; C2 on C3 equatorial; C8 on C7 axial; C16 on C7 equatorial; O12 on C11 axial; C6 on C7 axial; C8 on C7 equatorial; C3 on C11 equatorial; C15 on C14 equatorial; C17 on C16 axial  0.045
3          C1-C2-C3-O4 -120°; C6-C7-C8-N9 54°; C7-C8-N9-H28 -177°; C14-C16-C17-C18 105°; hydrogen bond N9-H···O4 1.91 Å                                                                                                                                                 0.083

C=C[C@@H]1OCC[C@@]2(C(N)=O)[C@H](C(C)=O)[C@H](C)CO[C@@H]12:

conformer  shape                                                                                                     relative energy (eV)
1          C1-C2-C3-O4 2°; C6-C7-C8-N9 -139°; C7-C8-N9-H28 26°; C7-C11-C12-C13 109°                                  0.000
2          C1-C2-C3-O4 149°; C6-C7-C8-N9 -143°; C7-C8-N9-H28 24°; C7-C11-C12-C13 107°                                0.046
3          C1-C2-C3-O4 4°; C6-C7-C8-N9 55°; C7-C8-N9-H28 176°; C7-C11-C12-C13 161°; hydrogen bond N9-H···O14 1.87 Å  0.204
4          C1-C2-C3-O4 -128°; C6-C7-C8-N9 40°; C7-C8-N9-H28 166°; C7-C11-C12-C13 -68°                                0.233

C=C[C@@H]1OCS[C@@H]2CN(CC(=O)O)CN[C@@H]2[C@@H]1NC:

conformer  shape                                                                                                                                                                                                 relative energy (eV)
1          C1-C2-C3-O4 -104°; C8-N9-C10-C11 65°; N9-C10-C11-O12 1°; C10-C11-O13-H31 -180°; C16-C17-N18-C19 165°; S6 on C7 axial; C10 on N9 equatorial; C17 on C16 equatorial                                     0.000
2          C1-C2-C3-O4 -125°; C8-N9-C10-C11 63°; N9-C10-C11-O12 3°; C10-C11-O13-H31 -180°; C16-C17-N18-C19 78°; S6 on C7 axial; C10 on N9 equatorial; C17 on C16 equatorial; hydrogen bond N15-H···O4 2.02 Å     0.026
3          C1-C2-C3-O4 -11°; C8-N9-C10-C11 -82°; N9-C10-C11-O12 166°; C10-C11-O13-H31 4°; C16-C17-N18-C19 78°; S6 on C7 axial; C10 on N9 equatorial; C17 on C16 equatorial; hydrogen bond O13-H···N9 2.00 Å      0.078
4          C1-C2-C3-O4 -122°; C8-N9-C10-C11 -70°; N9-C10-C11-O12 142°; C10-C11-O13-H31 -179°; C16-C17-N18-C19 80°; S6 on C7 axial; C10 on N9 equatorial; C17 on C16 equatorial; hydrogen bond N15-H···O4 1.96 Å  0.083
5          C1-C2-C3-O4 -105°; C8-N9-C10-C11 -66°; N9-C10-C11-O12 143°; C10-C11-O13-H31 -178°; C16-C17-N18-C19 165°; S6 on C7 axial; C10 on N9 equatorial; C17 on C16 equatorial                                  0.090

C=C[C@@H]1OCS[C@@H]2CN(CC(=O)O)CN[C@H]2[C@@H]1NC:

conformer  shape                                                                                                                                                                                                                                     relative energy (eV)
1          C1-C2-C3-O4 -4°; C8-N9-C10-C11 -65°; N9-C10-C11-O12 -2°; C10-C11-O13-H31 180°; C16-C17-N18-C19 63°; S6 on C7 equatorial; C10 on N9 equatorial; C17 on C16 equatorial                                                                      0.000
2          C1-C2-C3-O4 -88°; C8-N9-C10-C11 68°; N9-C10-C11-O12 -150°; C10-C11-O13-H31 178°; C16-C17-N18-C19 163°; S6 on C7 equatorial; C10 on N9 equatorial; C17 on C16 equatorial; hydrogen bond N18-H···N15 2.26 Å                                 0.058
3          C1-C2-C3-O4 159°; C8-N9-C10-C11 155°; N9-C10-C11-O12 161°; C10-C11-O13-H31 3°; C16-C17-N18-C19 164°; S6 on C7 equatorial; C10 on N9 equatorial; C17 on C16 equatorial; hydrogen bond O13-H···N9 1.96 Å; hydrogen bond N18-H···N15 2.21 Å  0.075
4          C1-C2-C3-O4 1°; C8-N9-C10-C11 83°; N9-C10-C11-O12 -161°; C10-C11-O13-H31 -4°; C16-C17-N18-C19 -78°; S6 on C7 equatorial; C10 on N9 equatorial; C17 on C16 equatorial; hydrogen bond O13-H···N9 1.96 Å                                     0.083
5          C1-C2-C3-O4 125°; C8-N9-C10-C11 67°; N9-C10-C11-O12 -147°; C10-C11-O13-H31 178°; C16-C17-N18-C19 62°; S6 on C7 equatorial; C10 on N9 equatorial; C17 on C16 equatorial                                                                    0.112

C=C[C@@H]1OCS[C@H]2CN(CC(=O)O)CN[C@@H]2[C@@H]1NC:

conformer  shape                                                                                                                                                                                                    relative energy (eV)
1          C1-C2-C3-O4 -140°; C8-N9-C10-C11 -82°; N9-C10-C11-O12 160°; C10-C11-O13-H31 4°; C16-C17-N18-C19 174°; S6 on C7 equatorial; C10 on N9 equatorial; C17 on C16 equatorial; hydrogen bond O13-H···N9 1.96 Å  0.000
2          C1-C2-C3-O4 -180°; C8-N9-C10-C11 64°; N9-C10-C11-O12 3°; C10-C11-O13-H31 -179°; C16-C17-N18-C19 60°; S6 on C7 equatorial; C10 on N9 equatorial; C17 on C16 equatorial                                    0.054
3          C1-C2-C3-O4 -179°; C8-N9-C10-C11 59°; N9-C10-C11-O12 70°; C10-C11-O13-H31 178°; C16-C17-N18-C19 60°; S6 on C7 equatorial; C10 on N9 equatorial; C17 on C16 equatorial                                    0.109
4          C1-C2-C3-O4 -178°; C8-N9-C10-C11 -66°; N9-C10-C11-O12 145°; C10-C11-O13-H31 -178°; C16-C17-N18-C19 60°; S6 on C7 equatorial; C10 on N9 equatorial; C17 on C16 equatorial                                 0.119
5          C1-C2-C3-O4 170°; C8-N9-C10-C11 -64°; N9-C10-C11-O12 92°; C10-C11-O13-H31 177°; C16-C17-N18-C19 167°                                                                                                     0.152

C=C[C@@H]1Oc2c(C(=O)OC)ccnc2[C@@]1(CN)[C@@H](C)CC(=O)O:

conformer  shape                                                                                                                             relative energy (eV)
1          C1-C2-C3-O4 4°; C5-C6-C7-O8 178°; C6-C7-O9-C10 180°; C14-C15-C16-N17 77°; C15-C16-N17-H35 -58°; hydrogen bond O23-H···N17 1.82 Å  0.000
2          C1-C2-C3-O4 -126°; C5-C6-C7-O8 -3°; C6-C7-O9-C10 179°; C14-C15-C16-N17 77°; C15-C16-N17-H35 -176°                                 0.120
3          C1-C2-C3-O4 -6°; C5-C6-C7-O8 176°; C6-C7-O9-C10 180°; C14-C15-C16-N17 -41°; C15-C16-N17-H35 68°                                   0.145
4          C1-C2-C3-O4 3°; C5-C6-C7-O8 -9°; C6-C7-O9-C10 179°; C14-C15-C16-N17 174°; C15-C16-N17-H35 -168°                                   0.153
5          C1-C2-C3-O4 -123°; C5-C6-C7-O8 -174°; C6-C7-O9-C10 180°; C14-C15-C16-N17 -180°; C15-C16-N17-H35 73°                               0.177